Calculated isomers (gas phase, 298.15 K, machine-learned potential, ±0.2 kcal/mol)

**C8H15NO**

| isomer | relative enthalpy (kcal/mol) |
| --- | --- |
| CC(=O)N[C@H]1CCC[C@@H]1C | 0.0 |
| CC(=O)N[C@H]1CCC[C@H]1C | 0.8 |

**C8H15NO2**

| isomer | relative enthalpy (kcal/mol) |
| --- | --- |
| CC(C)(C)[C@H]1NC(=O)[C@@H]1CO | 0.0 |
| CC(C)(C)[C@H]1NC(=O)[C@H]1CO | 4.3 |

**C6H7NO2**

| isomer | relative enthalpy (kcal/mol) |
| --- | --- |
| O/N=C\Cc1ccco1 | 0.0 |
| O/N=C/Cc1ccco1 | 0.2 |

**C13H10ClNO**

| isomer | relative enthalpy (kcal/mol) |
| --- | --- |
| Clc1ccc(/N=C/C=C/c2ccco2)cc1 | 0.0 |
| Clc1ccc(/N=C/C=C\c2ccco2)cc1 | 2.0 |
| Clc1ccc(/N=C\C=C\c2ccco2)cc1 | 2.4 |
| Clc1ccc(/N=C\C=C/c2ccco2)cc1 | 5.0 |

**C16H18N2OS**

| isomer | relative enthalpy (kcal/mol) |
| --- | --- |
| Cc1ccc2ccc(O[C@H]3CN[C@H]4CC[C@H]43)nc2c1S | 0.0 |
| Cc1ccc2ccc(O[C@H]3CN[C@@H]4CC[C@@H]43)nc2c1S | 1.1 |
| Cc1ccc2ccc(O[C@H]3CN[C@@H]4CC[C@H]43)nc2c1S | 22.0 |
| Cc1ccc2ccc(O[C@H]3CN[C@H]4CC[C@@H]43)nc2c1S | 22.8 |

**C12H14O2**

| isomer | relative enthalpy (kcal/mol) |
| --- | --- |
| CC/C=C/c1cccc(C(=O)OC)c1 | 0.0 |
| CC/C=C\c1cccc(C(=O)OC)c1 | 1.8 |